## Geometry, calculated (gas phase, Å, at the energy minimum)

18
C5H8N2O3
O -0.81 -2.89 1.95
O 0.19 -0.51 -0.47
H 1.29 -1.83 0.69
H -0.79 1.68 0.33
N -0.12 3.49 -2.16
N -1.74 -2.18 0.01
C -0.02 2.96 -1.13
C 0.37 -1.24 0.73
H 1.07 0.76 -1.74
C 1.23 0.39 -0.72
H -2.50 -2.83 0.09
O 1.27 1.45 0.20
C 0.12 2.26 0.16
H 2.20 -0.09 -0.63
H 0.43 -0.58 1.60
H -1.63 -1.62 -0.82
C -0.78 -2.19 0.96
H 0.22 2.99 0.95
SMILES: N#CCOCOCC(N)=O